# Computed tautomeric equilibria (gas phase, 298.15 K, ±0.02 eV)

tautomer A: tautomer B, ΔH (A to B) (eV), ΔG (A to B) (eV)
- CN(C)CC=CC(=O)CC#N: CN(C)CC=CC(O)=CC#N, 0.078, 0.093
- CN(C)CC=CC(=O)CC(=O)O: CN(C)CC=CC(O)=CC(=O)O, -0.169, -0.142
- CN(C)CC=CC(=O)CC(=O)O: CN(C)CC=CC(=O)C=C(O)O, 0.207, 0.227
- CN(C)CC=CC(=O)CC1CC1: CN(C)CC=CC(O)=CC1CC1, 0.291, 0.302
- CN(C)CC=CC(=O)CC=O: CN(C)CC=CC(=O)C=CO, -0.156, -0.093
- CN(C)CC=CC(=O)CC=O: CN(C)CC=CC(O)=CC=O, -0.170, -0.115
- CN(C)CC=CC(=O)CCN: CN(C)CC=CC(O)=CCN, 0.244, 0.266
- CN(C)CC=CC(=O)CCO: CN(C)CC=CC(O)=CCO, 0.382, 0.389